# Conformers (computed, isolated molecules, atoms numbered as in the SMILES, hydrogens last, from a machine-learned potential, ±0.004 eV)

## COC/C=C/B(O)O

conformer: shape, energy above the lowest (eV)
1: C1-O2-C3-C4 82°; O2-C3-C4-C5 8°; C4-C5-B6-O7 1°; C5-B6-O7-H16 -180°; C5-B6-O8-H17 1°, 0.000
2: C1-O2-C3-C4 -69°; O2-C3-C4-C5 129°; C4-C5-B6-O7 1°; C5-B6-O7-H16 180°; C5-B6-O8-H17 0°, 0.010
3: C1-O2-C3-C4 -70°; O2-C3-C4-C5 128°; C4-C5-B6-O7 0°; C5-B6-O7-H16 -1°; C5-B6-O8-H17 -180°, 0.011

17
COC/C=C/B(O)O conformer 1, 0.000 eV
C -0.001 -1.094 2.310
O -0.562 -1.723 1.177
C -1.488 -0.898 0.513
C -0.871 0.107 -0.413
C 0.423 0.155 -0.751
B 0.974 1.219 -1.739
O 0.126 2.148 -2.264
O 2.289 1.278 -2.117
H 0.522 -0.172 2.045
H -0.777 -0.859 3.045
H 0.704 -1.794 2.748
H -2.139 -1.559 -0.064
H -2.126 -0.379 1.240
H -1.558 0.831 -0.839
H 1.076 -0.595 -0.312
H 0.584 2.743 -2.861
H 2.824 0.592 -1.719

17
COC/C=C/B(O)O conformer 2, 0.010 eV
C -2.319 0.913 -0.943
O -1.335 0.876 -1.954
C -0.378 -0.140 -1.727
C 0.491 0.140 -0.540
C 0.710 -0.720 0.463
B 1.651 -0.388 1.658
O 2.263 0.827 1.703
O 1.897 -1.263 2.681
H -2.820 -0.056 -0.852
H -3.046 1.665 -1.236
H -1.895 1.179 0.028
H -0.874 -1.111 -1.607
H 0.229 -0.174 -2.632
H 0.969 1.115 -0.523
H 0.203 -1.682 0.414
H 2.815 0.916 2.483
H 1.438 -2.096 2.585

17
COC/C=C/B(O)O conformer 3, 0.011 eV
C 1.437 1.874 1.201
O 1.930 1.555 -0.083
C 0.899 1.161 -0.966
C 0.322 -0.177 -0.612
C -0.981 -0.427 -0.439
B -1.577 -1.826 -0.091
O -0.832 -2.959 0.080
O -2.925 -1.924 0.056
H 2.286 2.204 1.793
H 0.973 1.011 1.684
H 0.700 2.681 1.146
H 0.102 1.913 -0.989
H 1.361 1.117 -1.953
H 1.063 -0.966 -0.503
H -1.669 0.407 -0.549
H 0.107 -2.823 -0.044
H -3.196 -2.820 0.269

## COC/C=C\B(O)O

1: C1-O2-C3-C4 -67°; O2-C3-C4-C5 -55°; C4-C5-B6-O7 -160°; C5-B6-O7-H16 -180°; C5-B6-O8-H17 5°; hydrogen bond O8-H···O2 1.77 Å, 0.000
2: C1-O2-C3-C4 -179°; O2-C3-C4-C5 -178°; C4-C5-B6-O7 -2°; C5-B6-O7-H16 -180°; C5-B6-O8-H17 0°, 0.135
3: C1-O2-C3-C4 72°; O2-C3-C4-C5 -131°; C4-C5-B6-O7 -4°; C5-B6-O7-H16 179°; C5-B6-O8-H17 0°, 0.153
4: C1-O2-C3-C4 72°; O2-C3-C4-C5 -135°; C4-C5-B6-O7 177°; C5-B6-O7-H16 -180°; C5-B6-O8-H17 180°, 0.271

17
COC/C=C\B(O)O conformer 1, 0.000 eV
C 1.674 -1.396 0.530
O 0.741 -1.221 -0.522
C 0.881 0.039 -1.172
C 0.529 1.227 -0.308
C -0.632 1.402 0.342
B -1.888 0.459 0.354
O -3.065 1.041 0.730
O -1.885 -0.856 0.023
H 1.512 -0.670 1.328
H 1.531 -2.400 0.917
H 2.694 -1.294 0.151
H 0.218 -0.013 -2.035
H 1.907 0.135 -1.538
H 1.287 2.001 -0.247
H -0.731 2.331 0.894
H -3.783 0.405 0.713
H -0.991 -1.189 -0.160

17
COC/C=C\B(O)O conformer 2, 0.135 eV
C -2.651 0.579 1.533
O -1.549 1.230 0.950
C -0.638 0.299 0.404
C 0.507 1.071 -0.175
C 1.564 0.560 -0.824
B 1.808 -0.948 -1.109
O 0.921 -1.882 -0.660
O 2.896 -1.403 -1.805
H -3.313 1.346 1.924
H -3.192 -0.022 0.795
H -2.336 -0.077 2.350
H -0.288 -0.392 1.179
H -1.127 -0.311 -0.364
H 0.425 2.142 -0.023
H 2.300 1.279 -1.171
H 1.196 -2.768 -0.906
H 3.477 -0.702 -2.097

17
COC/C=C\B(O)O conformer 3, 0.153 eV
C 1.374 -1.571 1.324
O 1.774 -1.568 -0.030
C 0.839 -0.890 -0.852
C 0.898 0.592 -0.631
C -0.131 1.424 -0.407
B -1.649 1.086 -0.287
O -2.131 -0.174 -0.486
O -2.565 2.052 0.034
H 2.109 -2.152 1.873
H 1.334 -0.560 1.736
H 0.388 -2.032 1.438
H -0.167 -1.278 -0.695
H 1.141 -1.108 -1.877
H 1.907 0.994 -0.663
H 0.138 2.472 -0.286
H -3.082 -0.201 -0.361
H -2.176 2.916 0.169

17
COC/C=C\B(O)O conformer 4, 0.271 eV
C -0.963 -1.214 2.009
O -1.073 0.187 2.136
C -0.342 0.864 1.128
C -1.015 0.741 -0.207
C -0.449 0.460 -1.391
B 1.045 0.169 -1.715
O 1.318 -0.140 -3.021
O 2.011 0.222 -0.745
H 0.082 -1.530 2.072
H -1.522 -1.655 2.829
H -1.376 -1.568 1.060
H 0.687 0.505 1.092
H -0.332 1.912 1.430
H -2.087 0.912 -0.163
H -1.118 0.431 -2.245
H 2.237 -0.320 -3.217
H 2.896 0.022 -1.050

## CN(C)c1ncn(C(F)F)n1

1: C1-N2-C4-N5 -169°; C6-N7-C8-F9 78°, 0.000
2: C1-N2-C4-N5 -29°; C6-N7-C8-F9 119°, 0.069

19
CN(C)c1ncn(C(F)F)n1 conformer 1, 0.000 eV
C 1.952 -0.623 -1.215
N 1.142 0.549 -0.951
C 0.864 1.382 -2.106
C 0.122 0.377 -0.056
N -0.855 1.324 0.130
C -1.574 0.815 1.100
N -1.060 -0.365 1.497
C -1.583 -1.326 2.395
F -2.545 -2.068 1.807
F -2.164 -0.687 3.427
N 0.030 -0.684 0.734
H 2.828 -0.317 -1.781
H 1.404 -1.380 -1.786
H 2.270 -1.067 -0.276
H 1.810 1.690 -2.546
H 0.282 0.846 -2.865
H 0.310 2.260 -1.795
H -2.446 1.254 1.551
H -0.787 -1.980 2.737

19
CN(C)c1ncn(C(F)F)n1 conformer 2, 0.069 eV
C 1.856 -1.886 0.360
N 0.468 -1.464 0.324
C -0.411 -2.285 -0.483
C 0.229 -0.120 0.291
N 1.096 0.792 0.846
C 0.469 1.926 0.667
N -0.706 1.728 0.039
C -1.658 2.699 -0.347
F -1.832 2.695 -1.680
F -2.854 2.440 0.207
N -0.874 0.399 -0.232
H 2.413 -1.245 1.034
H 1.898 -2.911 0.723
H 2.320 -1.846 -0.632
H -0.246 -3.327 -0.220
H -0.225 -2.154 -1.555
H -1.445 -2.023 -0.281
H 0.816 2.901 0.966
H -1.313 3.680 -0.028

## C[Si](C)(C)c1cccc(NS(=O)(=O)[C@@H]2NC[C@@H]3CCCN[C@@H]3O2)c1

1: C1-Si2-C5-C6 59°; C8-C9-N10-S11 -119°; C9-N10-S11-O12 173°; N10-S11-C14-N15 169°, 0.000
2: C1-Si2-C5-C6 122°; C8-C9-N10-S11 75°; C9-N10-S11-O12 168°; N10-S11-C14-N15 176°, 0.031
3: C1-Si2-C5-C6 62°; C8-C9-N10-S11 -151°; C9-N10-S11-O12 180°; N10-S11-C14-N15 -47°; hydrogen bond N15-H···N21 2.23 Å, 0.086
4: C1-Si2-C5-C6 109°; C8-C9-N10-S11 28°; C9-N10-S11-O12 180°; N10-S11-C14-N15 54°, 0.136
5: C1-Si2-C5-C6 124°; C8-C9-N10-S11 87°; C9-N10-S11-O12 6°; N10-S11-C14-N15 175°; hydrogen bond N15-H···N21 2.29 Å, 0.147

## C[Si](C)(C)c1cccc(NS(=O)(=O)[C@@H]2NC[C@H]3CCCN[C@@H]3O2)c1

1: C1-Si2-C5-C6 122°; C8-C9-N10-S11 123°; C9-N10-S11-O12 57°; N10-S11-C14-N15 -65°, 0.000
2: C1-Si2-C5-C6 35°; C8-C9-N10-S11 121°; C9-N10-S11-O12 59°; N10-S11-C14-N15 -66°, 0.010
3: C1-Si2-C5-C6 175°; C8-C9-N10-S11 -150°; C9-N10-S11-O12 168°; N10-S11-C14-N15 37°, 0.054

## C[Si](C)(C)c1cccc(NS(=O)(=O)[C@@H]2NC[C@H]3CCCN[C@H]3O2)c1

1: C1-Si2-C5-C6 117°; C8-C9-N10-S11 132°; C9-N10-S11-O12 179°; N10-S11-C14-N15 159°; hydrogen bond N15-H···O13 2.26 Å, 0.000
2: C1-Si2-C5-C6 113°; C8-C9-N10-S11 119°; C9-N10-S11-O12 -171°; N10-S11-C14-N15 -65°; S11 on C14 equatorial; C18 on C17 equatorial; N21 on C22 axial; C16 on C17 axial; O23 on C22 equatorial, 0.021
3: C1-Si2-C5-C6 178°; C8-C9-N10-S11 -66°; C9-N10-S11-O12 -171°; N10-S11-C14-N15 -65°, 0.117
4: C1-Si2-C5-C6 174°; C8-C9-N10-S11 71°; C9-N10-S11-O12 171°; N10-S11-C14-N15 -177°, 0.206